Computed conformers of Cc1ccc(CC(=O)OCP(C)C)cc1 (gas phase, atoms numbered as in the SMILES, hydrogens last, ±0.4 kJ/mol)

conformer  shape                                                                                            ΔE (kJ/mol)
1          C4-C5-C6-C7 94°; C5-C6-C7-O8 99°; C6-C7-O9-C10 174°; C7-O9-C10-P11 -100°; O9-C10-P11-C12 -50°    0.0
2          C4-C5-C6-C7 102°; C5-C6-C7-O8 100°; C6-C7-O9-C10 173°; C7-O9-C10-P11 -164°; O9-C10-P11-C12 -50°  6.8
3          C4-C5-C6-C7 -78°; C5-C6-C7-O8 102°; C6-C7-O9-C10 174°; C7-O9-C10-P11 -168°; O9-C10-P11-C12 51°   6.9
4          C4-C5-C6-C7 -80°; C5-C6-C7-O8 92°; C6-C7-O9-C10 177°; C7-O9-C10-P11 103°; O9-C10-P11-C12 -52°    7.7
5          C4-C5-C6-C7 98°; C5-C6-C7-O8 96°; C6-C7-O9-C10 178°; C7-O9-C10-P11 103°; O9-C10-P11-C12 -50°     7.7